# Calculated torsional energies of C/C=C/OC (isolated molecules, the rest relaxed at each angle, atoms numbered as in the SMILES, hydrogens last, from a machine-learned potential, ±0.4 kJ/mol)

C2-C3-O4-C5 angle (degrees)	energy (kJ/mol)
0	0.0
15	2.0
30	7.6
45	14.8
60	20.2
75	21.5
90	19.8
105	16.6
120	13.2
135	10.5
150	9.2
165	9.0
180	9.2
195	9.0
210	9.2
225	10.5
240	13.2
255	16.6
270	19.8
285	21.5
300	20.2
315	14.8
330	7.6
345	2.0